## Computed reaction energies (isolated molecules, 298.15 K, ±0.8 kcal/mol)

{"reaction": "CN(CC1CC1)C(=O)CC(F)(F)F + O (water) = CNCC1CC1 + O=C(O)CC(F)(F)F", "reaction_enthalpy_kcal_per_mol": 6.7, "gibbs_energy_of_reaction_kcal_per_mol": 4.5}
{"reaction": "CN(CC1CC1)C(=O)CC(F)(F)F + C (methane) = CC1CC1 (methylcyclopropane) + CN(C)C(=O)CC(F)(F)F", "reaction_enthalpy_kcal_per_mol": 4.9, "gibbs_energy_of_reaction_kcal_per_mol": 1.8}
{"reaction": "CN(CC1CC1)C(=O)CC(F)(F)F + [H][H] (hydrogen) = CC(C)CN(C)C(=O)CC(F)(F)F", "reaction_enthalpy_kcal_per_mol": -38.3, "gibbs_energy_of_reaction_kcal_per_mol": -30.2}
{"reaction": "CN(CC1CC1)C(=O)CC(F)(F)F + C (methane) = CCC(F)(F)F + CN(C=O)CC1CC1", "reaction_enthalpy_kcal_per_mol": 1.3, "gibbs_energy_of_reaction_kcal_per_mol": -1.6}
{"reaction": "CC(=O)C1CC1CO + CN (methylamine) = CN=C(C)C1CC1CO + O (water)", "reaction_enthalpy_kcal_per_mol": 0.5, "gibbs_energy_of_reaction_kcal_per_mol": 1.5}
{"reaction": "CC(=O)C1CC1CO + O (water) = CC(O)(O)C1CC1CO", "reaction_enthalpy_kcal_per_mol": -3.7, "gibbs_energy_of_reaction_kcal_per_mol": 7.2}
{"reaction": "CC(=O)C1CC1CO + CO (methanol) = COC(C)(O)C1CC1CO", "reaction_enthalpy_kcal_per_mol": -6.4, "gibbs_energy_of_reaction_kcal_per_mol": 6.0}
{"reaction": "CC(=O)C1CC1CO = C=C1CC1C(C)=O + O (water)", "reaction_enthalpy_kcal_per_mol": 20.3, "gibbs_energy_of_reaction_kcal_per_mol": 8.2}
{"reaction": "CC(C)(C)c1ccc(C(N)=O)c(Cl)c1 + C (methane) = CC(C)C (isobutane) + Cc1ccc(C(N)=O)c(Cl)c1", "reaction_enthalpy_kcal_per_mol": 3.3, "gibbs_energy_of_reaction_kcal_per_mol": 0.3}
{"reaction": "CC(C)(C)c1ccc(C(N)=O)c(Cl)c1 + ClCl (chlorine) = CC(C)(C)c1cc(Cl)c(C(N)=O)cc1Cl + Cl (hydrogen chloride)", "reaction_enthalpy_kcal_per_mol": -25.2, "gibbs_energy_of_reaction_kcal_per_mol": -24.3}
{"reaction": "CC(C)(C)c1ccc(C(N)=O)c(Cl)c1 + ClCl (chlorine) = CC(C)(CCl)c1ccc(C(N)=O)c(Cl)c1 + Cl (hydrogen chloride)", "reaction_enthalpy_kcal_per_mol": -28.2, "gibbs_energy_of_reaction_kcal_per_mol": -27.3}
{"reaction": "CC(C)(C)c1ccc(C(N)=O)c(Cl)c1 + ClCl (chlorine) = CC(C)(C)c1cc(Cl)c(C(N)=O)c(Cl)c1 + Cl (hydrogen chloride)", "reaction_enthalpy_kcal_per_mol": -26.1, "gibbs_energy_of_reaction_kcal_per_mol": -26.0}